# Computed geometry (isolated molecules, Å, at the energy minimum)

## CC(C)(C)[C@H](O)/C=C/C(=O)C(=O)O, C9H14O4

27
CC(C)(C)[C@H](O)/C=C/C(=O)C(=O)O C9H14O4
C 1.529 1.594 0.344
C 1.227 0.692 -0.851
C 2.469 0.600 -1.734
C 0.064 1.266 -1.655
C 0.885 -0.730 -0.351
O 0.618 -1.534 -1.487
C -0.243 -0.735 0.634
C -1.451 -1.255 0.371
C -2.580 -1.275 1.294
O -3.649 -1.780 0.989
C -2.512 -0.653 2.710
O -1.554 -0.112 3.188
O -3.669 -0.788 3.350
H 2.304 1.164 0.982
H 0.645 1.776 0.955
H 1.889 2.559 -0.012
H 3.314 0.195 -1.174
H 2.290 -0.040 -2.596
H 2.744 1.593 -2.089
H 0.330 2.256 -2.026
H -0.170 0.632 -2.508
H -0.833 1.366 -1.043
H 1.777 -1.102 0.170
H 0.555 -2.448 -1.202
H -0.055 -0.294 1.602
H -1.665 -1.696 -0.594
H -4.260 -1.254 2.733

Rotational constants (GHz): 1.580, 0.386, 0.345

## CC(C)(C)[C@H](O)/C=C/C(=O)CC(=O)O, C10H16O4

30
CC(C)(C)[C@H](O)/C=C/C(=O)CC(=O)O C10H16O4
C 0.761 2.076 -0.823
C -0.250 2.204 0.312
C 0.106 3.408 1.183
C -1.655 2.409 -0.252
C -0.232 0.935 1.202
O 1.016 0.742 1.846
C -0.543 -0.306 0.436
C 0.274 -1.358 0.336
C -0.118 -2.536 -0.461
O -1.197 -2.605 -1.035
C 0.898 -3.652 -0.512
C 0.648 -4.858 -1.409
O 1.493 -5.701 -1.537
O -0.532 -4.935 -2.019
H 1.754 1.856 -0.432
H 0.812 3.010 -1.384
H 0.483 1.282 -1.515
H 1.141 3.368 1.525
H -0.003 4.328 0.609
H -0.550 3.478 2.053
H -1.935 1.619 -0.947
H -1.699 3.353 -0.796
H -2.401 2.448 0.544
H -1.023 1.062 1.954
H 1.163 1.479 2.441
H -1.498 -0.348 -0.072
H 1.235 -1.365 0.829
H 1.029 -4.029 0.505
H 1.868 -3.234 -0.785
H -1.046 -4.130 -1.796

Rotational constants (GHz): 1.764, 0.246, 0.233

## CC(C)(C)[C@H](O)/C=C\C(=O)F, C8H13FO2

24
CC(C)(C)[C@H](O)/C=C\C(=O)F C8H13FO2
C 1.048 1.283 -1.354
C -0.250 0.615 -0.906
C -0.613 -0.530 -1.849
C -1.376 1.648 -0.924
C -0.125 0.069 0.522
O 0.208 1.142 1.389
C 0.901 -1.036 0.647
C 1.029 -1.872 1.685
C 0.170 -1.802 2.869
O -0.553 -0.924 3.222
F 0.281 -2.915 3.617
H 0.916 1.712 -2.348
H 1.877 0.576 -1.413
H 1.328 2.079 -0.668
H 0.166 -1.292 -1.895
H -1.542 -1.012 -1.541
H -0.755 -0.145 -2.859
H -1.513 2.032 -1.935
H -1.150 2.480 -0.262
H -2.318 1.200 -0.603
H -1.101 -0.341 0.806
H -0.010 0.843 2.278
H 1.603 -1.163 -0.168
H 1.781 -2.647 1.690

Rotational constants (GHz): 2.273, 0.569, 0.533

## CC(C)(C)[C@H](O)/C=C\C(=O)S(C)(=O)=O, C9H16O4S

30
CC(C)(C)[C@H](O)/C=C\C(=O)S(C)(=O)=O C9H16O4S
C -0.440 0.546 2.103
C -1.123 -0.666 1.474
C -2.637 -0.557 1.644
C -0.634 -1.943 2.154
C -0.776 -0.759 -0.026
O 0.632 -0.839 -0.153
C -1.323 0.384 -0.831
C -0.589 1.353 -1.379
C 0.888 1.466 -1.273
O 1.511 2.158 -0.519
S 1.808 0.679 -2.677
C 3.487 0.863 -2.178
O 1.505 -0.730 -2.755
O 1.545 1.510 -3.816
H 0.641 0.485 1.993
H -0.774 1.476 1.643
H -0.677 0.589 3.166
H -2.893 -0.627 2.701
H -3.154 -1.366 1.122
H -3.021 0.393 1.274
H -1.124 -2.821 1.728
H 0.441 -2.059 2.036
H -0.866 -1.910 3.218
H -1.236 -1.681 -0.405
H 0.841 -1.172 -1.036
H -2.397 0.419 -0.966
H -1.053 2.145 -1.952
H 3.637 0.314 -1.253
H 4.073 0.432 -2.987
H 3.707 1.918 -2.052

Rotational constants (GHz): 1.323, 0.353, 0.347

## CC(C)(C)[C@H](O)/C=C\C(=O)[N+](=O)[O-], C8H13NO4

26
CC(C)(C)[C@H](O)/C=C\C(=O)[N+](=O)[O-] C8H13NO4
C 0.318 1.604 -1.536
C -0.663 0.457 -1.301
C -0.691 -0.435 -2.541
C -2.066 1.002 -1.043
C -0.169 -0.386 -0.120
O -1.090 -1.444 0.101
C -0.002 0.412 1.153
C 0.714 0.041 2.228
C 1.399 -1.243 2.281
O 1.259 -2.215 1.607
N 2.467 -1.341 3.413
O 2.954 -2.434 3.598
O 2.733 -0.309 4.012
H 0.370 2.288 -0.688
H 1.324 1.226 -1.729
H 0.006 2.184 -2.405
H 0.300 -0.846 -2.745
H -1.001 0.144 -3.410
H -1.384 -1.263 -2.408
H -2.416 1.542 -1.923
H -2.093 1.697 -0.203
H -2.762 0.190 -0.837
H 0.808 -0.800 -0.397
H -0.615 -2.123 0.591
H -0.508 1.368 1.214
H 0.809 0.682 3.088

Rotational constants (GHz): 1.873, 0.366, 0.344

## CC(C)(C)[C@H](O)/C=C\C(=O)[SiH3], C8H16O2Si

27
CC(C)(C)[C@H](O)/C=C\C(=O)[SiH3] C8H16O2Si
C -0.525 -0.987 -2.511
C 0.487 -0.209 -1.672
C 1.895 -0.698 -2.006
C 0.394 1.284 -1.979
C 0.248 -0.429 -0.173
O 0.333 -1.819 0.100
C -1.079 0.109 0.308
C -1.412 0.313 1.594
C -0.515 0.066 2.739
O 0.423 -0.727 2.683
Si -0.737 1.021 4.389
H -1.548 -0.651 -2.337
H -0.310 -0.843 -3.571
H -0.472 -2.050 -2.287
H 2.642 -0.152 -1.428
H 1.999 -1.758 -1.785
H 2.105 -0.539 -3.065
H -0.606 1.680 -1.802
H 0.639 1.463 -3.026
H 1.097 1.853 -1.368
H 1.044 0.097 0.369
H 0.423 -1.877 1.060
H -1.825 0.347 -0.440
H -2.383 0.732 1.831
H 0.309 2.058 4.432
H -2.068 1.655 4.458
H -0.560 0.062 5.489

Rotational constants (GHz): 2.096, 0.427, 0.408